**Bond lengths and angles of Cl[C@@H]1COO1 (calculated, gas phase, atoms numbered as in the SMILES, hydrogens last)**

bond: length (Å)
- Cl1-C2: 1.780
- C2-C3: 1.507
- C3-O4: 1.448
- O4-O5: 1.493
- O5-C2: 1.415
- C2-H6: 1.084
- C3-H7: 1.085
- C3-H8: 1.089

angle: value (degrees)
- Cl1-C2-C3: 114.3
- Cl1-C2-O5: 112.8
- C3-C2-O5: 89.7
- C2-C3-O4: 88.6
- C3-O4-O5: 89.0
- O4-O5-C2: 90.4